Electron affinities of radicals (calculated, isolated molecules, 298.15 K, machine-learned potential, ±1.8 kJ/mol):

radical: anion, electron affinity (kJ/mol)
- CN=C(C)B([O])O: CN=C(C)B([O-])O, 281